**Electron affinities of radicals (computed, isolated molecules, 298.15 K, from a machine-learned potential, ±0.02 eV)**

| radical | anion | electron affinity (eV) |
| --- | --- | --- |
| C=C[C](C=O)SC | C=C[C-](C=O)SC | 2.216 |
| [NH]C(=O)c1cocc1F | [NH-]C(=O)c1cocc1F | 3.138 |